Enthalpies of isomers (calculated, gas phase, 298.15 K):

C14H18Si (±0.011 eV):

{"isomer": "C#CC/C=C\\c1cccc([Si](C)(C)C)c1", "relative_enthalpy_ev": 0.045}
{"isomer": "C#CC/C=C/c1cccc([Si](C)(C)C)c1", "relative_enthalpy_ev": 0.000}

C19H28N4Si (±0.015 eV):

{"isomer": "CCC1(/N=C\\c2ncc([Si](C)(C)C)c3nnccc23)CCCCC1", "relative_enthalpy_ev": 0.406}
{"isomer": "CCC1(/N=C/c2ncc([Si](C)(C)C)c3nnccc23)CCCCC1", "relative_enthalpy_ev": 0.000}

C9H17F2N (±0.02 eV):

{"isomer": "CC(C)(C)[C@@]1(C)CCN1C(F)F", "relative_enthalpy_ev": 0.573}
{"isomer": "CN(C)[C@H]1CC[C@H](C(F)F)CC1", "relative_enthalpy_ev": 0.209}
{"isomer": "CC(C)(C)[C@@H]1CNC[C@H]1C(F)F", "relative_enthalpy_ev": 0.000}

C9H9ClO4S (±0.03 eV):

{"isomer": "COC(=O)c1cc(S(C)(=O)=O)ccc1Cl", "relative_enthalpy_ev": 0.189}
{"isomer": "CS(=O)(=O)COC(=O)c1cccc(Cl)c1", "relative_enthalpy_ev": 0.049}
{"isomer": "CS(=O)(=O)c1cccc(C(=O)OCCl)c1", "relative_enthalpy_ev": 0.003}
{"isomer": "CC(=O)Oc1ccc(Cl)cc1S(C)(=O)=O", "relative_enthalpy_ev": 0.000}

C8H10FNO2 (±0.01 eV):

{"isomer": "O=C1NC(=O)[C@@H](C2CC2)[C@H]1CF", "relative_enthalpy_ev": 0.050}
{"isomer": "O=C1NC(=O)[C@@H](C2CC2)[C@@H]1CF", "relative_enthalpy_ev": 0.000}

C18H26N2O2 (±0.014 eV):

{"isomer": "OCC[C@@]1(Cc2cccc3c2NCNC3)CC[C@@H]2CC[C@H]2O1", "relative_enthalpy_ev": 0.357}
{"isomer": "OCC[C@@]1(Cc2cccc3c2NCNC3)CC[C@H]2CC[C@@H]2O1", "relative_enthalpy_ev": 0.320}
{"isomer": "OCC[C@@]1(Cc2cccc3c2NCNC3)CC[C@@H]2CC[C@@H]2O1", "relative_enthalpy_ev": 0.021}
{"isomer": "OCC[C@@]1(Cc2cccc3c2NCNC3)CC[C@H]2CC[C@H]2O1", "relative_enthalpy_ev": 0.000}